Conformers (computed, gas phase, atoms numbered as in the SMILES, hydrogens last, from a machine-learned potential, ±0.004 eV)

CC(C)C[C@@H](O)ONc1nc(OC(F)(F)F)co1:

conformer: shape, relative energy (eV)
1: C1-C2-C4-C5 -176°; C2-C4-C5-O6 60°; C4-C5-O6-H29 -172°; C4-C5-O7-N8 176°; C5-O7-N8-C9 -116°, 0.000
2: C1-C2-C4-C5 60°; C2-C4-C5-O6 56°; C4-C5-O6-H29 46°; C4-C5-O7-N8 168°; C5-O7-N8-C9 -137°, 0.043
3: C1-C2-C4-C5 165°; C2-C4-C5-O6 169°; C4-C5-O6-H29 44°; C4-C5-O7-N8 -70°; C5-O7-N8-C9 130°, 0.047
4: C1-C2-C4-C5 -176°; C2-C4-C5-O6 57°; C4-C5-O6-H29 60°; C4-C5-O7-N8 173°; C5-O7-N8-C9 119°, 0.050
5: C1-C2-C4-C5 -168°; C2-C4-C5-O6 -71°; C4-C5-O6-H29 170°; C4-C5-O7-N8 142°; C5-O7-N8-C9 93°; hydrogen bond O6-H···N10 1.99 Å, 0.089

CS[C@@H]1CO[C@H]([N+](=O)[O-])C1:

1: C1-S2-C3-C4 66°; O5-C6-N7-O8 -17°, 0.000
2: C1-S2-C3-C4 -69°; O5-C6-N7-O8 -25°, 0.014
3: C1-S2-C3-C4 -172°; O5-C6-N7-O8 -7°, 0.025
4: C1-S2-C3-C4 -175°; O5-C6-N7-O8 159°, 0.027

O=C(O)c1cccc(/C=C/O)c1:

1: O1-C2-O3-H13 0°; O1-C2-C4-C5 179°; C7-C8-C9-C10 18°; C9-C10-O11-H19 1°, 0.000
2: O1-C2-O3-H13 0°; O1-C2-C4-C5 -179°; C7-C8-C9-C10 -164°; C9-C10-O11-H19 1°, 0.001
3: O1-C2-O3-H13 0°; O1-C2-C4-C5 1°; C7-C8-C9-C10 -160°; C9-C10-O11-H19 2°, 0.005
4: O1-C2-O3-H13 0°; O1-C2-C4-C5 -1°; C7-C8-C9-C10 19°; C9-C10-O11-H19 1°, 0.006
5: O1-C2-O3-H13 0°; O1-C2-C4-C5 -1°; C7-C8-C9-C10 160°; C9-C10-O11-H19 176°, 0.043

O=C(O)c1cccc(/C=C\O)c1:

1: O1-C2-O3-H13 0°; O1-C2-C4-C5 -1°; C7-C8-C9-C10 42°; C9-C10-O11-H19 6°, 0.000
2: O1-C2-O3-H13 0°; O1-C2-C4-C5 179°; C7-C8-C9-C10 41°; C9-C10-O11-H19 6°, 0.001
3: O1-C2-O3-H13 0°; O1-C2-C4-C5 -179°; C7-C8-C9-C10 0°; C9-C10-O11-H19 -179°, 0.006
4: O1-C2-O3-H13 0°; O1-C2-C4-C5 1°; C7-C8-C9-C10 0°; C9-C10-O11-H19 180°, 0.010
5: O1-C2-O3-H13 0°; O1-C2-C4-C5 2°; C7-C8-C9-C10 -180°; C9-C10-O11-H19 -180°, 0.018

N[C@@H](CO)CO[C@@H](N)c1nnc(F)s1:

1: H15-N1-C2-C3 -60°; N1-C2-C3-O4 178°; C2-C3-O4-H20 -79°; N1-C2-C5-O6 -64°; C2-C5-O6-C7 -134°; hydrogen bond O4-H···N8 2.05 Å, 0.000
2: H15-N1-C2-C3 -155°; N1-C2-C3-O4 55°; C2-C3-O4-H20 -44°; N1-C2-C5-O6 73°; C2-C5-O6-C7 -155°; hydrogen bond O4-H···N1 2.20 Å, 0.030
3: H15-N1-C2-C3 162°; N1-C2-C3-O4 -56°; C2-C3-O4-H20 42°; N1-C2-C5-O6 -62°; C2-C5-O6-C7 162°; hydrogen bond O4-H···N1 2.20 Å, 0.057
4: H15-N1-C2-C3 87°; N1-C2-C3-O4 55°; C2-C3-O4-H20 -44°; N1-C2-C5-O6 74°; C2-C5-O6-C7 -124°; hydrogen bond N1-H···N8 2.26 Å; hydrogen bond O4-H···N1 2.20 Å, 0.058
5: H15-N1-C2-C3 164°; N1-C2-C3-O4 -53°; C2-C3-O4-H20 37°; N1-C2-C5-O6 58°; C2-C5-O6-C7 77°; hydrogen bond N1-H···N10 2.24 Å; hydrogen bond O4-H···N1 2.16 Å, 0.067

N[C@@H](CO)CO[C@H](N)c1nnc(F)s1:

1: H15-N1-C2-C3 -60°; N1-C2-C3-O4 -179°; C2-C3-O4-H20 -81°; N1-C2-C5-O6 -63°; C2-C5-O6-C7 -166°; hydrogen bond O4-H···N10 2.05 Å, 0.000
2: H15-N1-C2-C3 163°; N1-C2-C3-O4 -54°; C2-C3-O4-H20 40°; N1-C2-C5-O6 61°; C2-C5-O6-C7 -161°; hydrogen bond O4-H···N1 2.18 Å, 0.072
3: H15-N1-C2-C3 168°; N1-C2-C3-O4 -55°; C2-C3-O4-H20 39°; N1-C2-C5-O6 60°; C2-C5-O6-C7 180°; hydrogen bond O4-H···N1 2.20 Å, 0.082
4: H15-N1-C2-C3 161°; N1-C2-C3-O4 -56°; C2-C3-O4-H20 43°; N1-C2-C5-O6 -57°; C2-C5-O6-C7 -179°; hydrogen bond O4-H···N1 2.22 Å, 0.100
5: H15-N1-C2-C3 55°; N1-C2-C3-O4 -179°; C2-C3-O4-H20 -79°; N1-C2-C5-O6 -66°; C2-C5-O6-C7 -167°; hydrogen bond O4-H···N10 2.03 Å, 0.109